A distorted molecule, calculated positions (Å) and forces (eV/Å, ±0.009). Atoms in the order of the SMILES, hydrogens last

## N#Cc1ccc([C@@H]2C=C[C@@H](O)C=C2)cc1

Energy above the relaxed shape: 11.540 eV

atom	x (Å)	y (Å)	z (Å)	Fx (eV/Å)	Fy (eV/Å)	Fz (eV/Å)
N1	3.793	1.758	4.487	-7.101	-2.551	-8.177
C2	2.900	1.457	3.460	14.451	4.206	16.600
C3	2.094	1.311	2.554	-9.734	2.181	-10.695
C4	1.294	2.530	1.941	-0.638	-17.746	-6.924
C5	0.321	2.100	0.785	2.522	5.593	4.834
C6	0.205	0.847	0.417	-1.353	-0.414	-2.426
C7	-0.840	0.656	-0.721	7.758	-16.089	1.513
C8	-1.774	-0.492	-0.236	-1.352	7.062	3.439
C9	-1.997	-1.592	-0.821	-2.155	-4.149	-0.708
C10	-1.239	-2.072	-2.015	-2.117	-5.898	2.774
O11	-2.100	-2.448	-3.004	-2.975	-0.895	-2.963
C12	-0.291	-1.244	-2.541	-5.321	5.765	10.118
C13	-0.130	-0.029	-2.108	-1.824	3.247	4.672
C14	1.019	-0.112	1.037	-8.967	-6.266	-11.219
C15	1.838	0.047	1.885	11.017	1.135	11.426
H16	1.305	3.316	2.323	0.319	12.474	5.773
H17	-0.316	2.953	0.470	0.487	-0.902	-0.238
H18	-1.265	1.413	-0.864	-6.267	11.074	-2.349
H19	-2.503	-0.078	0.637	1.716	-1.377	-1.873
H20	-2.914	-2.181	-0.432	1.905	0.458	-0.944
H21	-0.859	-3.203	-1.812	-0.013	2.593	0.279
H22	-2.713	-1.779	-3.368	0.872	-0.051	0.752
H23	0.224	-1.415	-3.208	8.670	-4.122	-12.062
H24	0.531	0.671	-2.460	1.689	1.153	-1.397
H25	0.911	-1.211	0.582	0.098	2.361	0.937
H26	2.554	-0.762	2.330	-1.685	1.156	-1.145